## Heats of reaction (calculated, isolated molecules, 298.15 K, machine-learned potential, ±0.9 kcal/mol)

reaction: type; ΔH (kcal/mol)
C=C(C)CC(=O)CC(O)c1ccc(C#N)cc1 + hydrogen cyanide, C#N → C=C(C)CC(O)(C#N)CC(O)c1ccc(C#N)cc1: addition of hydrogen cyanide to the carbonyl group; -10.9
C=C(C)CC(=O)CC(O)c1ccc(C#N)cc1 + hydrogen bromide, Br → CC(CBr)CC(=O)CC(O)c1ccc(C#N)cc1: addition of hydrogen bromide to the C=C bond; -15.1